# Bond lengths and angles of CC(=O)O[C@H](c1ccccc1)[N+](=O)[O-], calculated (gas phase, atoms numbered as in the SMILES, hydrogens last)

bond: length (Å)
C1-C2: 1.492
C2=O3: 1.198
C2-O4: 1.370
O4-C5: 1.392
C5-C6: 1.496
C6:C7: 1.391
C7:C8: 1.390
C8:C9: 1.390
C9:C10: 1.391
C10:C11: 1.389
C5-N12: 1.536
N12=O13: 1.216
N12-O14: 1.215
C11:C6: 1.393

angle: value (degrees)
C1-C2-O3: 127.1
C1-C2-O4: 110.6
O3-C2-O4: 122.3
C2-O4-C5: 114.6
O4-C5-C6: 110.2
O4-C5-N12: 108.9
C6-C5-N12: 108.3
C5-C6-C7: 119.4
C5-C6-C11: 120.3
C7-C6-C11: 120.3
C6-C7-C8: 119.9
C7-C8-C9: 119.9
C8-C9-C10: 120.1
C9-C10-C11: 120.2